# Calculated enthalpies of isomers (isolated molecules, 298.15 K)

## C9H9N3 (±0.9 kJ/mol)

isomer	ΔH relative to the lowest isomer listed (kJ/mol)
N#CC/C=N/Cc1ccncc1	0.0
N#CC/C=N\Cc1ccncc1	15.9

## C9H20O3SSi (±1 kJ/mol)

isomer	ΔH relative to the lowest isomer listed (kJ/mol)
C[C@H](C[Si](C)(C)C)OC(=O)C[S@](C)=O	0.0
C[C@H](C[Si](C)(C)C)OC(=O)C[S@@](C)=O	4.5

## C4H8ClNO4S (±2 kJ/mol)

isomer	ΔH relative to the lowest isomer listed (kJ/mol)
CC(=O)OCNS(=O)(=O)CCl	0.0
COC(=O)CS(=O)(=O)NCCl	6.5
CC(=O)OCS(=O)(=O)NCCl	16.5
CS(=O)(=O)COC(=O)[C@H](N)Cl	22.8
COC(=O)CNS(=O)(=O)CCl	25.6
CS(=O)(=O)[C@H](N)C(=O)OCCl	26.6